Electron affinities of radicals (calculated, isolated molecules, 298.15 K, machine-learned potential, ±0.5 kcal/mol):

radical: anion; electron affinity (kcal/mol)
O=C([CH]F)C1CO1: O=C([CH-]F)C1CO1; 46.8
O=C(CF)[C]1CO1: O=C(CF)[C-]1CO1; 40.1
CC(C)(C)c1cc(C[O])ccn1: CC(C)(C)c1cc(C[O-])ccn1; 55.2
[NH]c1ccc(C=CC=C=O)cc1: [NH-]c1ccc(C=CC=C=O)cc1; 42.9
CCC[N]S(=O)(=O)Cc1ccccc1: CCC[N-]S(=O)(=O)Cc1ccccc1; 70.3
CCCNS(=O)(=O)[CH]c1ccccc1: CCCNS(=O)(=O)[CH-]c1ccccc1; 52.1